## Bond dissociation enthalpies, computed (isolated molecules, 298.15 K, ±0.02 eV)

### C#CCC(=O)C=CCS

| bond | radicals formed | bond dissociation enthalpy (eV) |
| --- | --- | --- |
| C-H | [C]#CCC(=O)C=CCS + [H] | 5.797 |
| C-C | [C]#C + [CH2]C(=O)C=CCS | 5.122 |
| C-H | C#CCC(=O)[C]=CCS + [H] | 4.747 |
| C-H | C#CCC(=O)C=[C]CS + [H] | 4.690 |
| C-C | C#CC[C]=O + [CH]=CCS | 4.232 |
| C-C | [CH]=CC(=O)CC#C + [CH2]S | 4.148 |
| S-H | C#CCC(=O)C=CC[S] + [H] | 3.815 |
| C-H | C#C[CH]C(=O)C=CCS + [H] | 3.631 |
| C-H | C#CCC(=O)C=C[CH]S + [H] | 3.401 |
| C-C | C#C[CH2] + O=[C]C=CCS | 3.079 |
| C-S | C#CCC(=O)C=C[CH2] + [SH] | 2.464 |

### C#CCC=CC(=O)CF

| bond | radicals formed | bond dissociation enthalpy (eV) |
| --- | --- | --- |
| C-H | [C]#CCC=CC(=O)CF + [H] | 5.795 |
| C-H | C#CC[C]=CC(=O)CF + [H] | 4.796 |
| C-H | C#CCC=[C]C(=O)CF + [H] | 4.793 |
| C-C | [C]#C + [CH2]C=CC(=O)CF | 4.615 |
| C-F | C#CCC=CC([CH2])=O + [F] | 4.486 |
| C-C | [CH]=CCC#C + O=[C]CF | 4.277 |
| C-C | C#C[CH2] + [CH]=CC(=O)CF | 3.963 |
| C-H | C#CCC=CC(=O)[CH]F + [H] | 3.915 |
| C-C | C#CCC=C[C]=O + [CH2]F | 3.582 |
| C-H | C#C[CH]C=CC(=O)CF + [H] | 3.317 |

### C#CCC=CC(=O)CS

| bond | radicals formed | bond dissociation enthalpy (eV) |
| --- | --- | --- |
| C-H | [C]#CCC=CC(=O)CS + [H] | 5.794 |
| C-H | C#CCC=[C]C(=O)CS + [H] | 4.808 |
| C-H | C#CC[C]=CC(=O)CS + [H] | 4.749 |
| C-C | [C]#C + [CH2]C=CC(=O)CS | 4.659 |
| C-C | [CH]=CCC#C + O=[C]CS | 4.245 |
| C-C | C#C[CH2] + [CH]=CC(=O)CS | 3.919 |
| S-H | C#CCC=CC(=O)C[S] + [H] | 3.796 |
| C-H | C#CCC=CC(=O)[CH]S + [H] | 3.490 |
| C-H | C#C[CH]C=CC(=O)CS + [H] | 3.345 |
| C-C | C#CCC=C[C]=O + [CH2]S | 3.329 |
| C-S | C#CCC=CC([CH2])=O + [SH] | 2.944 |

### C=CCC(=O)C=CCF

| bond | radicals formed | bond dissociation enthalpy (eV) |
| --- | --- | --- |
| C-H | C=CCC(=O)[C]=CCF + [H] | 4.840 |
| C-H | [CH]=CCC(=O)C=CCF + [H] | 4.818 |
| C-H | C=CCC(=O)C=[C]CF + [H] | 4.784 |
| C-H | C=[C]CC(=O)C=CCF + [H] | 4.695 |
| C-C | [CH]=CC(=O)CC=C + [CH2]F | 4.438 |
| C-C | C=CC[C]=O + [CH]=CCF | 4.199 |
| C-F | [CH2]C=CC(=O)CC=C + [F] | 4.091 |
| C-C | [CH]=C + [CH2]C(=O)C=CCF | 4.066 |
| C-H | C=CCC(=O)C=C[CH]F + [H] | 3.515 |
| C-H | C=C[CH]C(=O)C=CCF + [H] | 3.467 |
| C-C | [CH2]C=C + O=[C]C=CCF | 2.987 |

### C=CCC=CC(=O)CF

| bond | radicals formed | bond dissociation enthalpy (eV) |
| --- | --- | --- |
| C-H | [CH]=CCC=CC(=O)CF + [H] | 4.838 |
| C-H | C=CCC=[C]C(=O)CF + [H] | 4.736 |
| C-H | C=CC[C]=CC(=O)CF + [H] | 4.700 |
| C-H | C=[C]CC=CC(=O)CF + [H] | 4.699 |
| C-F | [CH2]C(=O)C=CCC=C + [F] | 4.534 |
| C-C | [CH]=CCC=C + O=[C]CF | 4.253 |
| C-H | C=CCC=CC(=O)[CH]F + [H] | 3.922 |
| C-C | [CH2]C=C + [CH]=CC(=O)CF | 3.822 |
| C-C | C=CCC=C[C]=O + [CH2]F | 3.572 |
| C-C | [CH]=C + [CH2]C=CC(=O)CF | 3.565 |
| C-H | C=C[CH]C=CC(=O)CF + [H] | 3.147 |

### C=CCC=CC(=O)CS

| bond | radicals formed | bond dissociation enthalpy (eV) |
| --- | --- | --- |
| C-H | [CH]=CCC=CC(=O)CS + [H] | 4.840 |
| C-H | C=CCC=[C]C(=O)CS + [H] | 4.748 |
| C-H | C=[C]CC=CC(=O)CS + [H] | 4.693 |
| C-H | C=CC[C]=CC(=O)CS + [H] | 4.653 |
| C-C | [CH]=CCC=C + O=[C]CS | 4.207 |
| S-H | C=CCC=CC(=O)C[S] + [H] | 3.783 |
| C-C | [CH2]C=C + [CH]=CC(=O)CS | 3.764 |
| C-C | [CH]=C + [CH2]C=CC(=O)CS | 3.594 |
| C-H | C=CCC=CC(=O)[CH]S + [H] | 3.560 |
| C-C | C=CCC=C[C]=O + [CH2]S | 3.305 |
| C-H | C=C[CH]C=CC(=O)CS + [H] | 3.285 |
| C-S | [CH2]C(=O)C=CCC=C + [SH] | 2.978 |